**Bond strengths (calculated, isolated molecules, 298.15 K, ±0.5 kcal/mol)**

CC(C)CC=CN(C)C:

bond: radicals formed | bond dissociation enthalpy (kcal/mol)
- C-H: CC(C)C[C]=CN(C)C + hydrogen atom, [H] | 109.3
- C-H: CC(C)CC=[C]N(C)C + hydrogen atom, [H] | 106.8
- C-H: [CH2]C(C)CC=CN(C)C + hydrogen atom, [H] | 101.5
- C-C: [CH2]C(C)C + [CH]=CN(C)C | 101.4
- C-H: C[C](C)CC=CN(C)C + hydrogen atom, [H] | 97.2
- C-N: [CH]=CCC(C)C + C[N]C | 95.0
- C-H: [CH2]N(C)C=CCC(C)C + hydrogen atom, [H] | 90.8
- C-C: methyl radical, [CH3] + C[CH]CC=CN(C)C | 88.7
- C-H: CC(C)[CH]C=CN(C)C + hydrogen atom, [H] | 84.2
- C-C: isopropyl radical, C[CH]C + [CH2]C=CN(C)C | 71.4
- C-N: C[N]C=CCC(C)C + methyl radical, [CH3] | 66.8

CC(C)CC=CN=[N+]=[N-]:

- C-H: CC(C)C[C]=CN=[N+]=[N-] + hydrogen atom, [H] | 110.9
- C-H: CC(C)CC=[C]N=[N+]=[N-] + hydrogen atom, [H] | 108.6
- C-C: [CH2]C(C)C + [CH]=CN=[N+]=[N-] | 103.4
- C-H: [CH2]C(C)CC=CN=[N+]=[N-] + hydrogen atom, [H] | 101.8
- C-H: C[C](C)CC=CN=[N+]=[N-] + hydrogen atom, [H] | 97.3
- C-C: methyl radical, [CH3] + C[CH]CC=CN=[N+]=[N-] | 88.9
- C-N: [CH]=CCC(C)C + [N]=[N+]=[N-] | 86.8
- C-H: CC(C)[CH]C=CN=[N+]=[N-] + hydrogen atom, [H] | 83.3
- C-C: isopropyl radical, C[CH]C + [CH2]C=CN=[N+]=[N-] | 70.8

CC(C)CC=C[N+](=O)[O-]:

- C-H: CC(C)CC=[C][N+](=O)[O-] + hydrogen atom, [H] | 117.0
- C-H: CC(C)C[C]=C[N+](=O)[O-] + hydrogen atom, [H] | 109.1
- C-C: [CH2]C(C)C + [CH]=C[N+](=O)[O-] | 105.4
- C-H: [CH2]C(C)CC=C[N+](=O)[O-] + hydrogen atom, [H] | 102.0
- C-H: C[C](C)CC=C[N+](=O)[O-] + hydrogen atom, [H] | 97.3
- C-C: methyl radical, [CH3] + C[CH]CC=C[N+](=O)[O-] | 89.1
- C-H: CC(C)[CH]C=C[N+](=O)[O-] + hydrogen atom, [H] | 84.5
- C-C: isopropyl radical, C[CH]C + [CH2]C=C[N+](=O)[O-] | 73.1
- C-N: [CH]=CCC(C)C + O=[N+][O-] | 72.8

CC=CC#N:

- C-C: [CH]=CC + [C]#N | 133.7
- C-H: C[C]=CC#N + hydrogen atom, [H] | 109.8
- C-H: CC=[C]C#N + hydrogen atom, [H] | 107.5
- C-C: methyl radical, [CH3] + [CH]=CC#N | 105.8
- C-H: [CH2]C=CC#N + hydrogen atom, [H] | 85.7